Effects of one substituent (computed, gas phase, 298.15 K, ±0.02 eV)

**Bond dissociation enthalpy**

{"substituent": "tert-butyl", "molecule": "CC(C)(C)COC(=O)c1cccc(C(F)(F)F)c1", "product": "CC(C)(C)COC(=O)c1[c]ccc(C(F)(F)F)c1 + [H]", "bond_dissociation_enthalpy_ev": 4.956}
{"substituent": "H", "molecule": "COC(=O)c1cccc(C(F)(F)F)c1", "product": "COC(=O)c1[c]ccc(C(F)(F)F)c1 + [H]", "bond_dissociation_enthalpy_ev": 4.959}
{"substituent": "bromo", "molecule": "O=C(OCBr)c1cccc(C(F)(F)F)c1", "product": "O=C(OCBr)c1[c]ccc(C(F)(F)F)c1 + [H]", "bond_dissociation_enthalpy_ev": 4.960}
{"substituent": "fluoro", "molecule": "O=C(OCF)c1cccc(C(F)(F)F)c1", "product": "O=C(OCF)c1[c]ccc(C(F)(F)F)c1 + [H]", "bond_dissociation_enthalpy_ev": 4.962}
{"substituent": "methoxy", "molecule": "COCOC(=O)c1cccc(C(F)(F)F)c1", "product": "COCOC(=O)c1[c]ccc(C(F)(F)F)c1 + [H]", "bond_dissociation_enthalpy_ev": 4.974}

**Proton affinity**

{"substituent": "amino", "molecule": "NCOC(=O)C(O)C=O", "product": "NCOC(=[OH+])C(O)C=O", "proton_affinity_ev": 8.538}
{"substituent": "H", "molecule": "COC(=O)C(O)C=O", "product": "COC(=[OH+])C(O)C=O", "proton_affinity_ev": 8.539}
{"substituent": "formyl", "molecule": "O=CCOC(=O)C(O)C=O", "product": "O=CCOC(=[OH+])C(O)C=O", "proton_affinity_ev": 8.539}
{"substituent": "acetoxy", "molecule": "CC(=O)OCOC(=O)C(O)C=O", "product": "CC(=O)OCOC(=[OH+])C(O)C=O", "proton_affinity_ev": 8.633}
{"substituent": "hydroxymethyl", "molecule": "O=CC(O)C(=O)OCCO", "product": "O=CC(O)C(=[OH+])OCCO", "proton_affinity_ev": 8.681}

{"substituent": "methylsulfonyl", "molecule": "CS(=O)(=O)CSCCCO", "product": "CS(=O)(=O)C[SH+]CCCO", "proton_affinity_ev": 8.640}
{"substituent": "difluoromethyl", "molecule": "OCCCSCC(F)F", "product": "OCCC[SH+]CC(F)F", "proton_affinity_ev": 8.787}
{"substituent": "H", "molecule": "CSCCCO", "product": "C[SH+]CCCO", "proton_affinity_ev": 8.834}
{"substituent": "formyl", "molecule": "O=CCSCCCO", "product": "O=CC[SH+]CCCO", "proton_affinity_ev": 8.846}
{"substituent": "carboxymethyl", "molecule": "O=C(O)CCSCCCO", "product": "O=C(O)CC[SH+]CCCO", "proton_affinity_ev": 8.971}